## Deprotonation enthalpies (calculated, isolated molecules, 298.15 K, from a machine-learned potential, ±2 kJ/mol)

### C#CCc1ccc(SC)o1

ion formed: atom | deprotonation enthalpy (kJ/mol)
[C-]#CCc1ccc(SC)o1: C | 1570.7

### C#CCc1ccc([SiH3])o1

[C-]#CCc1ccc([SiH3])o1: C | 1558.4